Geometry and vibrations, computed (isolated molecules, Å, at the energy minimum)

**C=Cc1ccc(S)nn1, C6H6N2S**

15
C=Cc1ccc(S)nn1
C 1.895 2.139 0.763
C 0.818 1.919 0.004
C 0.110 0.643 -0.125
C 0.490 -0.532 0.547
C -0.256 -1.660 0.342
C -1.350 -1.551 -0.530
S -2.347 -2.961 -0.838
N -1.676 -0.421 -1.147
N -0.944 0.674 -0.942
H 2.352 3.116 0.797
H 2.349 1.367 1.368
H 0.391 2.718 -0.587
H 1.347 -0.543 1.204
H -0.023 -2.598 0.825
H -3.157 -2.310 -1.681

Frequencies (harmonic, cm-1): 48, 120, 186, 271, 283, 302, 376, 391, 474, 513, 641, 660, 668, 791, 818, 853, 908, 934, 994, 1027, 1037, 1055, 1093, 1178, 1187, 1249, 1314, 1357, 1431, 1473, 1580, 1622, 1682, 2709, 3158, 3190, 3198, 3213, 3249
Zero-point energy: 283 kJ/mol
Entropy at 298.15 K (vibrations below 60 cm^-1 counted as 60): 377.4 J/(mol K)
Rotational constants (GHz): 5.287, 0.736, 0.646

**CNCS(=O)(=O)c1ccccn1, C7H10N2O2S**

22
CNCS(=O)(=O)c1ccccn1
C 1.879 -1.315 0.670
N 1.996 -0.386 1.786
C 1.451 0.912 1.563
S -0.354 1.021 1.505
O -0.709 2.403 1.653
O -0.890 0.031 2.402
C -0.813 0.515 -0.146
C -1.895 -0.337 -0.313
C -2.254 -0.658 -1.616
C -1.510 -0.129 -2.663
C -0.434 0.703 -2.372
N -0.082 1.033 -1.128
H 0.852 -1.617 0.444
H 2.457 -2.208 0.896
H 2.303 -0.851 -0.219
H 1.600 -0.784 2.627
H 1.812 1.351 0.634
H 1.680 1.586 2.390
H -2.414 -0.725 0.550
H -3.092 -1.311 -1.808
H -1.752 -0.357 -3.690
H 0.169 1.123 -3.165

Frequencies (harmonic, cm-1): 46, 49, 86, 138, 169, 189, 240, 256, 293, 324, 377, 405, 435, 481, 527, 579, 623, 708, 734, 753, 773, 793, 909, 922, 989, 995, 1009, 1021, 1062, 1106, 1126, 1147, 1161, 1165, 1193, 1225, 1278, 1297, 1312, 1322, 1366, 1447, 1462, 1467, 1491, 1499, 1513, 1540, 1615, 1627, 3004, 3063, 3089, 3131, 3135, 3185, 3199, 3215, 3224, 3546
Zero-point energy: 455 kJ/mol
Entropy at 298.15 K (vibrations below 60 cm^-1 counted as 60): 445.2 J/(mol K)
Rotational constants (GHz): 1.307, 0.671, 0.580